Reaction energies, calculated (isolated molecules, 298.15 K, machine-learned potential, ±0.6 kcal/mol):

reaction: type; heat of reaction (kcal/mol); Gibbs energy of reaction (kcal/mol)
O=C(OCC1CC1)C(O)[N+](=O)[O-] = O=C(OCC1CC1)C(=O)[N+](=O)[O-] + [H][H]: loss of hydrogen from the alcohol; 29.1; 19.9
O=C(OCCO)C(O)Br + ClCl = O=C(OCCO)C(O)(Cl)Br + Cl: chlorination of a saturated carbon; -24.1; -23.4
O=C(OCCO)C(O)C1CC1 = O=C(C=C1CC1)OCCO + O: loss of water; 18.5; 6.7
O=C(OCCO)C(O)Cl + C = CC(O)Cl + O=COCCO: exchange of groups with methane; 5.1; 3.0
O=C(OCCO)C(O)O + ClCl = O=C(OC(Cl)CO)C(O)O + Cl: chlorination of a saturated carbon; -29.2; -28.5
O=C(OCCO)C(O)[N+](=O)[O-] = C=COC(=O)C(O)[N+](=O)[O-] + O: loss of water; 9.5; -2.2
O=C(OCCc1ccccc1)C(O)Br + ClCl = O=C(OCC(Cl)c1ccccc1)C(O)Br + Cl: chlorination of a saturated carbon; -28.0; -27.0
O=C(OCCc1ccccc1)C(O)C(F)(F)F = O=C(OCCc1ccccc1)C(=O)C(F)(F)F + [H][H]: loss of hydrogen from the alcohol; 30.4; 21.4